**Geometry and vibrations of COc1ccc(/C=C/N(C)CC(C)(C)C)cc1, C15H23NO (calculated, gas phase, Å, at the energy minimum)**

Harmonic vibrations (cm^-1): 22, 28, 41, 61, 74, 103, 144, 182, 208, 214, 233, 238, 256, 275, 279, 288, 300, 310, 321, 362, 386, 397, 407, 424, 436, 475, 498, 529, 551, 621, 649, 727, 751, 784, 792, 822, 844, 860, 900, 924, 935, 943, 954, 955, 959, 961, 970, 1028, 1050, 1069, 1086, 1112, 1128, 1149, 1183, 1196, 1202, 1213, 1236, 1249, 1261, 1284, 1293, 1321, 1328, 1331, 1340, 1386, 1401, 1402, 1403, 1432, 1434, 1450, 1464, 1478, 1479, 1486, 1489, 1492, 1494, 1505, 1512, 1514, 1518, 1524, 1534, 1554, 1620, 1662, 1694, 2990, 3010, 3017, 3022, 3023, 3028, 3049, 3061, 3082, 3094, 3097, 3098, 3105, 3112, 3118, 3131, 3154, 3164, 3170, 3176, 3179, 3202, 3215
Zero-point energy: 9.589 eV
Entropy at 298.15 K (vibrations below 60 cm^-1 counted as 60): 573.9 J/(mol K)
Rotational constants (GHz): 1.232, 0.156, 0.150

40
C15H23NO
H -3.748 -2.598 -1.936
H 1.617 3.538 3.488
H -1.423 -3.451 -1.411
H -2.140 -3.423 -3.741
C -1.876 -1.653 -2.507
H -2.689 -1.325 0.969
C -0.031 -0.947 0.176
C 0.856 1.808 2.483
C -3.342 -1.596 -2.085
H 4.838 5.094 3.407
C -1.338 -0.235 -2.674
H -2.337 -1.899 -4.608
C -1.037 -2.429 -1.475
C 3.906 4.542 3.343
H -0.296 -0.245 -2.998
N -0.971 -1.891 -0.135
H -0.121 1.912 2.936
H 0.748 -0.846 -0.570
O 4.143 3.477 2.446
C -1.761 -2.403 -3.832
H -1.397 0.325 -1.740
C 3.101 2.629 2.214
H -3.468 -1.033 -1.161
H 3.117 5.201 2.975
C 3.356 1.577 1.332
H 4.344 1.488 0.904
H -0.817 -0.222 1.995
C 1.082 0.757 1.595
C 0.002 -0.183 1.289
H -3.935 -1.105 -2.857
H -1.570 -2.419 1.786
C -2.012 -2.173 0.819
H -1.918 0.299 -3.427
H -0.013 -2.496 -1.853
H 2.606 -0.170 0.383
H 3.633 4.173 4.333
C 1.844 2.741 2.796
C 2.367 0.657 1.038
H -2.597 -3.021 0.471
H -0.723 -2.456 -4.164